**Conformers (computed, isolated molecules, atoms numbered as in the SMILES, hydrogens last, ±0.004 eV)**

NC(=O)C/N=C/Cc1ccccc1:

conformer: shape | energy above the lowest (eV)
- 1: H14-N1-C2-O3 178°; N1-C2-C4-N5 16°; C2-C4-N5-C6 135°; N5-C6-C7-C8 -116°; C6-C7-C8-C9 -112° | 0.000
- 2: H14-N1-C2-O3 4°; N1-C2-C4-N5 -13°; C2-C4-N5-C6 -131°; N5-C6-C7-C8 -116°; C6-C7-C8-C9 58° | 0.000
- 3: H14-N1-C2-O3 176°; N1-C2-C4-N5 -13°; C2-C4-N5-C6 -134°; N5-C6-C7-C8 -118°; C6-C7-C8-C9 -115° | 0.000
- 4: H14-N1-C2-O3 -2°; N1-C2-C4-N5 -17°; C2-C4-N5-C6 -134°; N5-C6-C7-C8 118°; C6-C7-C8-C9 -73° | 0.001

N/C=N/CC(N)=O:

- 1: H8-N1-C2-N3 159°; C2-N3-C4-C5 -128°; N3-C4-C5-N6 -8°; C4-C5-N6-H13 -2° | 0.000
- 2: H8-N1-C2-N3 -13°; C2-N3-C4-C5 -133°; N3-C4-C5-N6 -12°; C4-C5-N6-H13 1° | 0.001

N/C=N\CCCO:

- 1: H8-N1-C2-N3 -165°; C2-N3-C4-C5 176°; N3-C4-C5-C6 55°; C4-C5-C6-O7 -73°; C5-C6-O7-H17 44°; hydrogen bond O7-H···N3 1.97 Å | 0.000
- 2: H8-N1-C2-N3 168°; C2-N3-C4-C5 -99°; N3-C4-C5-C6 67°; C4-C5-C6-O7 58°; C5-C6-O7-H17 62°; hydrogen bond N1-H···O7 2.04 Å | 0.027
- 3: H8-N1-C2-N3 168°; C2-N3-C4-C5 -99°; N3-C4-C5-C6 67°; C4-C5-C6-O7 60°; C5-C6-O7-H17 167°; hydrogen bond N1-H···O7 2.09 Å | 0.054
- 4: H8-N1-C2-N3 -166°; C2-N3-C4-C5 93°; N3-C4-C5-C6 62°; C4-C5-C6-O7 -68°; C5-C6-O7-H17 48°; hydrogen bond O7-H···N3 2.01 Å | 0.069
- 5: H8-N1-C2-N3 163°; C2-N3-C4-C5 -178°; N3-C4-C5-C6 65°; C4-C5-C6-O7 65°; C5-C6-O7-H17 -171° | 0.112